## Proton affinities of C=NOC(=O)CCO, computed (isolated molecules, 298.15 K, ±1.9 kJ/mol)

ion formed,atom,proton affinity (kJ/mol)
C=NOC(=[OH+])CCO,O,867
C=[NH+]OC(=O)CCO,N,852
C=N[OH+]C(=O)CCO,O,792